Isomers, calculated (gas phase, 298.15 K, machine-learned potential, ±0.012 eV):

**C3ClN7S2**

isomer                   ΔH relative to the lowest isomer listed (eV)
Clc1nc(/N=N/c2nnns2)ns1  0.000
Clc1nc(/N=N\c2nnns2)ns1  0.205

**C14H24O3S**

isomer                                      ΔH relative to the lowest isomer listed (eV)
CCS[C@@H]1OC[C@@H](CC(=O)C2CCC2)C[C@H]1OC   0.000
CCS[C@@H]1OC[C@H](CC(=O)C2CCC2)C[C@H]1OC    0.006
CCS[C@@H]1OC[C@H](CC(=O)C2CCC2)C[C@@H]1OC   0.014
CCS[C@@H]1OC[C@@H](CC(=O)C2CCC2)C[C@@H]1OC  0.112

**C13H11NO2**

isomer                                              ΔH relative to the lowest isomer listed (eV)
O=[N+]([O-])c1ccc([C@H]2[C@@H]3C=CC=C[C@@H]32)cc1   0.000
O=[N+]([O-])c1ccc([C@@H]2[C@@H]3C=CC=C[C@@H]32)cc1  0.079

**C13H10N4O2**

isomer                          ΔH relative to the lowest isomer listed (eV)
C(=C\c1cccc2cnccc12)/COc1nnno1  0.000
C(=C/c1cccc2cnccc12)/COc1nnno1  0.077